Distorted molecules, calculated positions (nm) and forces (kJ/mol/nm, ±9). Atoms in the order of the SMILES, hydrogens last

## C=C[C@H](N)C(=O)NCNC(C)=O

Energy above the relaxed shape: 665.8 kJ/mol

atom x y z Fx Fy Fz
C1 -0.3651 -0.2084 0.0666 -6040 -6223 8628
C2 -0.2907 -0.1394 0.0010 4840 4184 -4349
C3 -0.1461 -0.1384 0.0026 3237 925 2127
N4 -0.0843 -0.2033 0.1295 2081 -1123 -5571
C5 -0.0869 0.0144 -0.0110 1525 -8352 6349
O6 -0.1391 0.0890 -0.0729 -6893 8497 -9310
N7 0.0049 0.0539 0.0698 3998 -4869 6137
C8 0.0637 0.1795 0.0716 6094 -1068 1714
N9 0.1573 0.1811 -0.0419 -8206 4844 -5489
C10 0.2723 0.1374 -0.0667 3451 -5939 8969
C11 0.3421 0.1397 -0.1859 6426 -3194 -1110
O12 0.3227 0.0685 0.0419 -840 2615 -3826
H13 -0.4708 -0.2118 0.0877 -682 749 -1699
H14 -0.3418 -0.2696 0.1610 1189 550 -1535
H15 -0.3212 -0.0796 -0.0772 -1223 1345 -1468
H16 -0.1150 -0.1720 -0.0969 514 -1006 526
H17 -0.1369 -0.1792 0.2052 -1779 105 2193
H18 -0.0692 -0.3056 0.1108 -555 1554 867
H19 0.0476 -0.0290 0.1288 -815 2268 -1491
H20 -0.0080 0.2525 0.0640 -1248 1899 -447
H21 0.1491 0.2021 0.1600 -2902 -1042 -1555
H22 0.0856 0.2081 -0.1347 2982 -722 2826
H23 0.4557 0.1878 -0.1644 -3207 -1162 -938
H24 0.3604 0.0252 -0.2313 -198 2660 1719
H25 0.2870 0.1757 -0.2598 -1750 2505 -3273

## C=C[C@H](N/C=C\C(C)C)OC

Energy above the relaxed shape: 44.9 kJ/mol

atom x y z Fx Fy Fz
C1 0.1932 -0.3025 -0.0737 1009 -1308 -2101
C2 0.1425 -0.2143 0.0075 896 2109 430
C3 0.1939 -0.0724 0.0204 -805 1097 -711
N4 0.0817 0.0259 -0.0020 1416 -1129 -1363
C5 0.0046 0.0628 0.1039 565 -172 1648
C6 -0.1260 0.0835 0.1077 -498 -210 -1073
C7 -0.2193 0.0673 -0.0104 -464 -274 1942
C8 -0.2665 0.2027 -0.0555 -1787 -177 -665
C9 -0.3387 -0.0226 0.0343 47 1196 -147
O10 0.2959 -0.0472 -0.0711 470 -521 -173
C11 0.3692 0.0738 -0.0500 -2856 855 -601
H12 0.1478 -0.4017 -0.0847 301 376 130
H13 0.2777 -0.2765 -0.1430 -921 -293 912
H14 0.0624 -0.2318 0.0726 -1082 -492 700
H15 0.2293 -0.0506 0.1199 95 -90 666
H16 0.0335 0.0016 -0.0888 59 222 553
H17 0.0605 0.0741 0.1987 -166 -6 -635
H18 -0.1663 0.1151 0.2004 -473 304 630
H19 -0.1664 0.0170 -0.0891 162 -257 -551
H20 -0.3210 0.2543 0.0258 291 -208 -360
H21 -0.1865 0.2643 -0.0892 635 493 -163
H22 -0.3381 0.1896 -0.1411 485 272 655
H23 -0.4073 -0.0344 -0.0492 -206 -47 -30
H24 -0.3947 0.0226 0.1200 511 -275 -651
H25 -0.3026 -0.1192 0.0628 152 -562 257
H26 0.4433 0.0789 -0.1280 383 -65 134
H27 0.2929 0.1584 -0.0665 1281 -833 332
H28 0.4048 0.0795 0.0516 496 -3 235

## N#CCCC#CC1CCC1

Energy above the relaxed shape: 672.8 kJ/mol

atom x y z Fx Fy Fz
N1 0.4451 0.1489 -0.3062 20276 8693 -13726
C2 0.3676 0.1123 -0.2522 -17861 -7021 12300
C3 0.2470 0.0927 -0.1880 -5160 -3658 -3618
C4 0.2498 0.0695 -0.0502 2588 -2508 6245
C5 0.1365 0.0143 0.0301 -4366 203 390
C6 0.0236 -0.0190 0.0788 10786 3590 -4977
C7 -0.0926 -0.0377 0.1302 -7495 -4246 4368
C8 -0.2211 0.0472 0.1349 5279 -8816 -15466
C9 -0.3061 -0.0729 0.1032 -1707 -2674 1715
C10 -0.1837 -0.1676 0.0576 -1764 6175 6549
H11 0.2059 -0.0057 -0.2349 513 1204 448
H12 0.1632 0.1580 -0.2162 807 519 -110
H13 0.2952 0.1610 -0.0069 -441 -572 638
H14 0.3241 -0.0190 -0.0224 -533 1908 -897
H15 -0.0893 -0.0653 0.2344 665 -769 570
H16 -0.2519 0.1022 0.1924 -4510 9941 11132
H17 -0.2092 0.0982 0.0327 -617 155 1273
H18 -0.3976 -0.0691 0.0396 961 395 -70
H19 -0.3548 -0.1130 0.2009 1066 372 -1209
H20 -0.1713 -0.1567 -0.0355 1105 264 -6894
H21 -0.1759 -0.2581 0.0991 411 -3152 1338

## CN(C)/C=C/C=C\c1ccc([N+](=O)[O-])cc1

Energy above the relaxed shape: 171.9 kJ/mol

atom x y z Fx Fy Fz
C1 -0.0103 0.4871 0.0405 -2090 -170 -1666
N2 0.0297 0.3495 0.0612 -542 937 -518
C3 -0.0330 0.2858 0.1736 1290 -570 -287
C4 0.0459 0.2791 -0.0533 -382 -4148 1423
C5 0.0343 0.1384 -0.0610 -255 2123 849
C6 0.0673 0.0765 -0.1819 -374 -5012 -1397
C7 0.0587 -0.0680 -0.2145 238 6360 3854
C8 0.0307 -0.1656 -0.1193 -1543 -4300 3133
C9 0.0668 -0.1695 0.0229 1138 2162 -1570
C10 0.0373 -0.2773 0.1056 787 2748 2275
C11 -0.0319 -0.3794 0.0555 -1234 -2653 689
N12 -0.0705 -0.4898 0.1459 875 -815 1508
O13 -0.0314 -0.4871 0.2660 -719 297 -1916
O14 -0.1315 -0.5849 0.0976 81 544 279
C15 -0.0717 -0.3927 -0.0742 -828 534 -2096
C16 -0.0470 -0.2854 -0.1596 1973 1762 446
H17 0.0082 0.5529 0.1238 49 -36 263
H18 0.0418 0.5188 -0.0480 511 560 -124
H19 -0.1224 0.4947 0.0036 1675 -127 1120
H20 -0.1320 0.2488 0.1570 -810 -39 -324
H21 0.0294 0.2019 0.2023 10 -155 240
H22 -0.0298 0.3590 0.2494 -274 523 1130
H23 0.0816 0.3211 -0.1412 513 1409 -1117
H24 -0.0041 0.0783 0.0224 245 399 -429
H25 0.0915 0.1324 -0.2692 214 768 -301
H26 0.0784 -0.0880 -0.3103 453 -1093 -3352
H27 0.1292 -0.0810 0.0607 -983 -1514 -357
H28 0.0524 -0.2696 0.2180 135 -294 -1696
H29 -0.1294 -0.4801 -0.1079 464 538 283
H30 -0.0675 -0.2788 -0.2645 -616 -736 -343

## C=C(C)/C(C)=C/N

Energy above the relaxed shape: 19.4 kJ/mol

atom x y z Fx Fy Fz
C1 -0.1920 -0.1035 -0.0459 -2649 1458 -197
C2 -0.0638 -0.0905 -0.0212 2019 224 427
C3 0.0244 -0.2124 -0.0246 162 -434 962
C4 -0.0005 0.0392 0.0096 482 317 -53
C5 -0.0892 0.1617 0.0174 991 -471 490
C6 0.1343 0.0486 0.0298 -398 -1046 -64
N7 0.2073 0.1620 0.0639 -1125 105 105
H8 -0.2359 -0.1999 -0.0673 -41 78 -17
H9 -0.2609 -0.0124 -0.0438 929 -1504 -93
H10 -0.0369 -0.3001 -0.0490 247 174 167
H11 0.0742 -0.2292 0.0767 -514 147 -1307
H12 0.1005 -0.2028 -0.1020 143 -30 129
H13 -0.1269 0.1926 -0.0774 -310 127 -738
H14 -0.0352 0.2445 0.0609 130 285 74
H15 -0.1713 0.1425 0.0833 -584 -100 309
H16 0.1958 -0.0429 0.0277 -416 572 -18
H17 0.1642 0.2479 0.0344 119 122 51
H18 0.3027 0.1577 0.0391 813 -22 -226

## c1cc([C@H]2O[C@@H]2C2CCC2)ccn1

Energy above the relaxed shape: 819.9 kJ/mol

atom x y z Fx Fy Fz
C1 -0.3643 0.0695 0.2034 2099 -144 -6608
C2 -0.2386 0.0111 0.1747 -4074 1978 -522
C3 -0.1912 0.0111 0.0388 5192 -3252 9086
C4 -0.0483 -0.0327 0.0374 -2405 -840 -3056
O5 -0.0206 -0.0780 -0.1118 605 1944 2394
C6 0.0341 0.0452 -0.0450 6658 -8618 1949
C7 0.2078 0.0185 -0.0147 -5371 6049 -1512
C8 0.2505 -0.1131 0.0185 -2734 -3678 5518
C9 0.3580 -0.0985 -0.0648 10392 -22 -2899
C10 0.2964 0.0145 -0.1423 -11907 -21845 6665
C11 -0.2591 0.0671 -0.0480 -4197 734 -10832
C12 -0.3984 0.0970 -0.0299 2971 2026 -165
N13 -0.4381 0.1218 0.0886 -1507 -1270 4694
H14 -0.4028 0.0777 0.2970 -1181 470 2229
H15 -0.1891 -0.0118 0.2619 1728 -1124 1269
H16 -0.0156 -0.1050 0.1094 249 36 267
H17 0.0158 0.1284 -0.0845 -1845 6491 -2959
H18 0.2247 0.1148 0.0493 413 -2089 -603
H19 0.2761 -0.1354 0.1217 42 274 409
H20 0.1846 -0.1982 -0.0011 -400 479 -770
H21 0.4118 -0.1854 -0.1177 -1339 913 335
H22 0.4580 -0.0531 -0.0155 -2098 -814 -171
H23 0.3279 0.0830 -0.1680 10034 19885 -7875
H24 0.2442 -0.0542 -0.2184 27 1981 381
H25 -0.2218 0.0508 -0.1677 -825 843 3258
H26 -0.4491 0.1501 -0.1082 -524 -408 -484

## O=CC[C@H](Cl)CC(F)F

Energy above the relaxed shape: 75.9 kJ/mol

atom x y z Fx Fy Fz
O1 -0.0953 -0.0046 -0.2332 -1 -2 31
C2 -0.0936 0.0967 -0.1675 23 -3 -19
C3 -0.0967 0.1003 -0.0172 28 38 0
C4 -0.0848 -0.0371 0.0461 -40 52 7
Cl5 -0.1145 -0.0205 0.2230 26 -18 3
C6 0.0467 -0.1103 0.0233 134 651 -445
C7 0.1693 -0.0398 0.0745 961 1251 -1472
F8 0.2765 -0.1222 0.0622 -554 943 -198
F9 0.2014 0.0928 -0.0166 -869 -3425 2362
H10 -0.0919 0.1954 -0.2167 5 -7 12
H11 -0.1919 0.1456 0.0115 -23 -17 5
H12 -0.0189 0.1682 0.0178 27 -43 -19
H13 -0.1652 -0.1004 0.0096 18 -24 0
H14 0.0418 -0.2072 0.0729 137 29 76
H15 0.0593 -0.1272 -0.0836 -34 -36 -11
H16 0.1630 -0.0077 0.1782 161 610 -331

## C1=C[C@H](C2CC2)CCC1

Energy above the relaxed shape: 635.9 kJ/mol

atom x y z Fx Fy Fz
C1 0.1922 -0.0830 0.0580 1982 5949 -1280
C2 0.1276 0.0410 0.0210 3984 -5975 2386
C3 -0.0083 0.0291 -0.0339 892 -246 346
C4 -0.0781 0.1391 0.0327 -2405 -1103 5268
C5 -0.0859 0.2815 -0.0013 8339 2531 -4596
C6 -0.1946 0.2124 -0.0240 -11760 -5404 858
C7 -0.0704 -0.1181 -0.0201 5264 1067 4949
C8 0.0261 -0.2438 -0.0636 -1937 5892 -703
C9 0.1433 -0.2130 0.0208 2269 -6245 3394
H10 0.3124 -0.0596 0.0958 -3510 -1400 -891
H11 0.1984 0.1188 0.0497 -1266 839 -502
H12 0.0133 0.0580 -0.1329 -706 120 -1890
H13 -0.0884 0.1191 0.1617 323 475 -3798
H14 -0.0703 0.3521 0.0701 157 1886 1572
H15 -0.0272 0.2960 -0.1027 -664 446 2074
H16 -0.2854 0.2270 0.0640 2243 -407 -2599
H17 -0.2485 0.1657 -0.1201 1667 1694 1768
H18 -0.1022 -0.1223 0.0980 1051 -309 -2532
H19 -0.1541 -0.1219 -0.0651 -5834 -82 -3420
H20 0.0589 -0.2182 -0.1701 -803 -811 1047
H21 -0.0422 -0.3256 -0.0532 708 -949 160
H22 0.1240 -0.2648 0.1437 547 752 -3346
H23 0.2235 -0.2806 -0.0330 -541 1280 1735